## Computed bond lengths and angles (isolated molecules, atoms numbered as in the SMILES, hydrogens last)

### NC[C@@H]1C=C(C(=O)O)C1

bond: length (Å)
N1-C2: 1.461
C2-C3: 1.513
C3-C4: 1.513
C4=C5: 1.344
C5-C6: 1.464
C6=O7: 1.206
C6-O8: 1.350
C5-C9: 1.510
C9-C3: 1.565

angle: value (degrees)
N1-C2-C3: 110.0
C2-C3-C4: 116.2
C2-C3-C9: 115.6
C4-C3-C9: 86.4
C3-C4-C5: 93.4
C4-C5-C6: 134.1
C4-C5-C9: 95.0
C6-C5-C9: 130.8
C5-C6-O7: 124.5
C5-C6-O8: 112.7
O7-C6-O8: 122.9
C5-C9-C3: 85.2

### NC[C@@H]1C=C(C(F)(F)F)C1

bond: length (Å)
N1-C2: 1.461
C2-C3: 1.513
C3-C4: 1.515
C4=C5: 1.337
C5-C6: 1.482
C6-F7: 1.335
C6-F8: 1.341
C6-F9: 1.341
C5-C10: 1.511
C10-C3: 1.565

angle: value (degrees)
N1-C2-C3: 109.9
C2-C3-C4: 115.8
C2-C3-C10: 115.4
C4-C3-C10: 86.5
C3-C4-C5: 93.2
C4-C5-C6: 132.9
C4-C5-C10: 95.4
C6-C5-C10: 131.7
C5-C6-F7: 111.8
C5-C6-F8: 111.6
C5-C6-F9: 111.6
F7-C6-F8: 107.5
F7-C6-F9: 107.5
F8-C6-F9: 106.6

### Nc1ccc(C2=C[C@@H](C=O)C2)cc1

bond: length (Å)
N1-C2: 1.392
C2:C3: 1.400
C3:C4: 1.382
C4:C5: 1.399
C5-C6: 1.452
C6=C7: 1.349
C7-C8: 1.518
C8-C9: 1.498
C9=O10: 1.207
C8-C11: 1.567
C5:C12: 1.396
C12:C13: 1.387
C13:C2: 1.395
C11-C6: 1.514

angle: value (degrees)
N1-C2-C3: 120.4
N1-C2-C13: 120.8
C3-C2-C13: 118.7
C2-C3-C4: 120.5
C3-C4-C5: 121.1
C4-C5-C6: 121.6
C4-C5-C12: 118.1
C6-C5-C12: 120.3
C5-C6-C7: 135.8
C5-C6-C11: 130.5
C7-C6-C11: 93.7
C6-C7-C8: 94.6
C7-C8-C9: 113.4
C7-C8-C11: 85.3

### Nc1ccc(C2=C[C@@H](CCl)C2)cc1

bond: length (Å)
N1-C2: 1.394
C2:C3: 1.400
C3:C4: 1.383
C4:C5: 1.399
C5-C6: 1.452
C6=C7: 1.349
C7-C8: 1.516
C8-C9: 1.507
C9-Cl10: 1.792
C8-C11: 1.560
C5:C12: 1.396
C12:C13: 1.388
C13:C2: 1.395
C11-C6: 1.517

angle: value (degrees)
N1-C2-C3: 120.4
N1-C2-C13: 120.7
C3-C2-C13: 118.7
C2-C3-C4: 120.5
C3-C4-C5: 121.1
C4-C5-C6: 121.6
C4-C5-C12: 118.0
C6-C5-C12: 120.4
C5-C6-C7: 135.5
C5-C6-C11: 130.6
C7-C6-C11: 93.9
C6-C7-C8: 94.1
C7-C8-C9: 114.7
C7-C8-C11: 86.0

### Nc1ccc(C2=C[C@@H](c3ccccc3)C2)cc1

bond: length (Å)
N1-C2: 1.395
C2:C3: 1.395
C3:C4: 1.388
C4:C5: 1.396
C5-C6: 1.453
C6=C7: 1.348
C7-C8: 1.516
C8-C9: 1.502
C9:C10: 1.397
C10:C11: 1.389
C11:C12: 1.392
C12:C13: 1.389
C13:C14: 1.392
C8-C15: 1.572
C5:C16: 1.400
C16:C17: 1.383
C17:C2: 1.400
C15-C6: 1.515
C14:C9: 1.393

angle: value (degrees)
N1-C2-C3: 120.8
N1-C2-C17: 120.4
C3-C2-C17: 118.7
C2-C3-C4: 120.4
C3-C4-C5: 121.3
C4-C5-C6: 120.3
C4-C5-C16: 117.9
C6-C5-C16: 121.8
C5-C6-C7: 135.8
C5-C6-C15: 130.4
C7-C6-C15: 93.8
C6-C7-C8: 94.7
C7-C8-C9: 117.9
C7-C8-C15: 85.3

### Nc1ccc([C@@H]2C=C(C(F)(F)F)C2)cc1

bond: length (Å)
N1-C2: 1.397
C2:C3: 1.394
C3:C4: 1.389
C4:C5: 1.392
C5-C6: 1.500
C6-C7: 1.519
C7=C8: 1.336
C8-C9: 1.482
C9-F10: 1.336
C9-F11: 1.340
C9-F12: 1.341
C8-C13: 1.509
C5:C14: 1.396
C14:C15: 1.386
C15:C2: 1.397
C13-C6: 1.577

angle: value (degrees)
N1-C2-C3: 120.8
N1-C2-C15: 120.6
C3-C2-C15: 118.6
C2-C3-C4: 120.4
C3-C4-C5: 121.4
C4-C5-C6: 121.1
C4-C5-C14: 117.8
C6-C5-C14: 121.1
C5-C6-C7: 117.5
C5-C6-C13: 116.8
C7-C6-C13: 85.8
C6-C7-C8: 93.8
C7-C8-C9: 132.8
C7-C8-C13: 95.3